Computed conformers of CO[C@H]1CCC[C@@H]2CC[C@H](NCc3nc[nH]n3)[C@@H]21 (gas phase, atoms numbered as in the SMILES, hydrogens last, from a machine-learned potential, ±0.1 kcal/mol)

conformer	shape	ΔE (kcal/mol)
1	C1-O2-C3-C4 156°; C9-C10-N11-C12 70°; C10-N11-C12-C13 167°; N11-C12-C13-N14 -51°; O2 on C3 axial; C8 on C7 equatorial; C10 on C18 axial	0.00
2	C1-O2-C3-C4 70°; C9-C10-N11-C12 81°; C10-N11-C12-C13 -63°; N11-C12-C13-N14 -65°; O2 on C3 axial; C8 on C7 equatorial; C10 on C18 axial	0.08
3	C1-O2-C3-C4 84°; C9-C10-N11-C12 69°; C10-N11-C12-C13 169°; N11-C12-C13-N14 -48°; hydrogen bond N11-H···O2 2.21 Å	0.13
4	C1-O2-C3-C4 66°; C9-C10-N11-C12 143°; C10-N11-C12-C13 -62°; N11-C12-C13-N14 -53°; O2 on C3 axial; C8 on C7 equatorial; C10 on C18 axial	0.51
5	C1-O2-C3-C4 153°; C9-C10-N11-C12 123°; C10-N11-C12-C13 73°; N11-C12-C13-N14 -82°; O2 on C3 axial; C8 on C7 equatorial; C10 on C18 axial	1.93